Computed positions (Å) and forces (kJ/mol/Å, ±0.9), a distorted molecule. Atoms in the order of the SMILES, hydrogens last

CCC(=C=O)COC(F)(F)F

Energy above the relaxed shape: 34.2 kJ/mol

18
positions, forces
C 0.685 1.816 2.012 2.5 6.1 -6.6
C -0.184 0.957 1.105 152.8 475.8 -275.4
C 0.500 0.548 -0.177 6.4 4.6 -7.5
C 1.747 0.891 -0.430 -2.7 0.3 -1.2
O 2.838 1.215 -0.662 2.0 0.3 0.2
C -0.205 -0.311 -1.163 0.9 1.3 -0.6
O -0.320 -1.643 -0.596 -1.6 -2.0 0.8
C -1.112 -2.474 -1.280 2.5 -2.2 1.5
F -0.732 -2.612 -2.557 -0.3 -0.4 0.1
F -1.075 -3.661 -0.703 -0.7 1.4 -0.9
F -2.388 -2.064 -1.309 -1.0 0.7 -0.1
H 0.138 2.097 2.908 -0.9 0.3 1.9
H 1.579 1.275 2.320 0.5 0.1 -0.1
H 0.997 2.730 1.507 1.0 0.6 2.3
H -1.099 1.496 0.847 3.5 9.5 -4.8
H -0.455 0.160 1.570 -165.3 -496.7 290.8
H 0.332 -0.380 -2.107 0.1 0.3 -0.5
H -1.211 0.067 -1.345 0.1 0.2 0.0